## Calculated reaction enthalpies from bond strengths (gas phase, 298.15 K, bond dissociation enthalpies in kJ/mol, ±2 kJ/mol)

CC(=O)c1csc(C)n1 + OO → O + CC(=O)c1csc(CO)n1; broken H-C in CC(=O)c1csc(C)n1 374, O-O in OO 210; formed H-O in O 496, C-O in CC(=O)c1csc(CO)n1 338; ΔH 584 - 834 = -250 kJ/mol